# Calculated interaction energies (isolated molecules, molecules kept rigid in the shapes that they have in contact, zero with the same shapes far apart, from a machine-learned potential, ±0.004 eV)

## Cl (hydrogen chloride) and Nc1ccccc1 (aniline), H···N

{"distance_angstrom": 1.44, "energy_ev": -0.127}
{"distance_angstrom": 1.64, "energy_ev": -0.295}
{"distance_angstrom": 1.84, "energy_ev": -0.332}
{"distance_angstrom": 2.04, "energy_ev": -0.311}
{"distance_angstrom": 2.24, "energy_ev": -0.269}
{"distance_angstrom": 2.54, "energy_ev": -0.203}
{"distance_angstrom": 2.84, "energy_ev": -0.148}
{"distance_angstrom": 3.34, "energy_ev": -0.088}
{"distance_angstrom": 3.84, "energy_ev": -0.054}
{"distance_angstrom": 4.84, "energy_ev": -0.024}
{"distance_angstrom": 5.84, "energy_ev": -0.012}
{"distance_angstrom": 7.84, "energy_ev": -0.005}

## CC(=O)[C@@H](O)[SiH3] and FC(F)F (fluoroform), O···C

{"distance_angstrom": 2.69, "energy_ev": -0.083}
{"distance_angstrom": 2.89, "energy_ev": -0.175}
{"distance_angstrom": 3.09, "energy_ev": -0.195}
{"distance_angstrom": 3.29, "energy_ev": -0.184}
{"distance_angstrom": 3.49, "energy_ev": -0.162}
{"distance_angstrom": 3.79, "energy_ev": -0.126}
{"distance_angstrom": 4.09, "energy_ev": -0.096}
{"distance_angstrom": 4.59, "energy_ev": -0.061}
{"distance_angstrom": 5.09, "energy_ev": -0.040}
{"distance_angstrom": 6.09, "energy_ev": -0.019}
{"distance_angstrom": 7.09, "energy_ev": -0.011}
{"distance_angstrom": 9.09, "energy_ev": -0.004}

## C1=CCC=C1 (cyclopentadiene) and C#N (hydrogen cyanide), C···C

{"distance_angstrom": 3.03, "energy_ev": -0.097}
{"distance_angstrom": 3.23, "energy_ev": -0.166}
{"distance_angstrom": 3.43, "energy_ev": -0.183}
{"distance_angstrom": 3.63, "energy_ev": -0.174}
{"distance_angstrom": 3.83, "energy_ev": -0.155}
{"distance_angstrom": 4.13, "energy_ev": -0.123}
{"distance_angstrom": 4.43, "energy_ev": -0.095}
{"distance_angstrom": 4.93, "energy_ev": -0.061}
{"distance_angstrom": 5.43, "energy_ev": -0.040}
{"distance_angstrom": 6.43, "energy_ev": -0.019}
{"distance_angstrom": 7.43, "energy_ev": -0.011}
{"distance_angstrom": 9.43, "energy_ev": -0.004}

## [C-]#N (cyanide) and C#N (hydrogen cyanide), N···H

{"distance_angstrom": 1.38, "energy_ev": -0.638}
{"distance_angstrom": 1.58, "energy_ev": -0.926}
{"distance_angstrom": 1.78, "energy_ev": -0.992}
{"distance_angstrom": 1.98, "energy_ev": -0.955}
{"distance_angstrom": 2.18, "energy_ev": -0.877}
{"distance_angstrom": 2.48, "energy_ev": -0.744}
{"distance_angstrom": 2.78, "energy_ev": -0.623}
{"distance_angstrom": 3.28, "energy_ev": -0.469}
{"distance_angstrom": 3.78, "energy_ev": -0.364}
{"distance_angstrom": 4.78, "energy_ev": -0.239}
{"distance_angstrom": 5.78, "energy_ev": -0.168}
{"distance_angstrom": 7.78, "energy_ev": -0.099}

## FC(F)C=S and N (ammonia), S···N

{"distance_angstrom": 3.37, "energy_ev": -0.112}
{"distance_angstrom": 3.57, "energy_ev": -0.158}
{"distance_angstrom": 3.77, "energy_ev": -0.169}
{"distance_angstrom": 3.97, "energy_ev": -0.162}
{"distance_angstrom": 4.17, "energy_ev": -0.145}
{"distance_angstrom": 4.47, "energy_ev": -0.114}
{"distance_angstrom": 4.77, "energy_ev": -0.086}
{"distance_angstrom": 5.27, "energy_ev": -0.051}
{"distance_angstrom": 5.77, "energy_ev": -0.030}
{"distance_angstrom": 6.77, "energy_ev": -0.010}
{"distance_angstrom": 7.77, "energy_ev": -0.004}
{"distance_angstrom": 9.77, "energy_ev": -0.001}

## O=C=O (carbon dioxide) and C1CCCC1 (cyclopentane), C···C

{"distance_angstrom": 2.92, "energy_ev": -0.019}
{"distance_angstrom": 3.12, "energy_ev": -0.068}
{"distance_angstrom": 3.32, "energy_ev": -0.078}
{"distance_angstrom": 3.52, "energy_ev": -0.073}
{"distance_angstrom": 3.72, "energy_ev": -0.062}
{"distance_angstrom": 4.02, "energy_ev": -0.045}
{"distance_angstrom": 4.32, "energy_ev": -0.032}
{"distance_angstrom": 4.82, "energy_ev": -0.017}
{"distance_angstrom": 5.32, "energy_ev": -0.010}
{"distance_angstrom": 6.32, "energy_ev": -0.004}
{"distance_angstrom": 7.32, "energy_ev": -0.002}
{"distance_angstrom": 9.32, "energy_ev": 0.000}